Bond dissociation enthalpies, calculated (isolated molecules, 298.15 K, machine-learned potential, ±0.5 kcal/mol):

COC1(C)OCCO1

| bond | radicals formed | bond dissociation enthalpy (kcal/mol) |
| --- | --- | --- |
| C-H | [CH2]C1(OC)OCCO1 + [H] | 104.7 |
| C-H | [CH2]OC1(C)OCCO1 + [H] | 97.0 |
| C-H | COC1(C)O[CH]CO1 + [H] | 95.4 |
| C-C | CO[C]1OCCO1 + [CH3] | 92.5 |
| C-O | C[O] + C[C]1OCCO1 | 92.3 |
| C-O | [CH3] + CC1([O])OCCO1 | 87.3 |

COCC1(C)OCCO1

| bond | radicals formed | bond dissociation enthalpy (kcal/mol) |
| --- | --- | --- |
| C-H | [CH2]C1(COC)OCCO1 + [H] | 104.0 |
| C-H | [CH2]OCC1(C)OCCO1 + [H] | 96.3 |
| C-H | CO[CH]C1(C)OCCO1 + [H] | 95.9 |
| C-H | COCC1(C)O[CH]CO1 + [H] | 95.1 |
| C-C | COC[C]1OCCO1 + [CH3] | 87.6 |
| C-O | C[O] + [CH2]C1(C)OCCO1 | 86.6 |
| C-O | [CH3] + CC1(C[O])OCCO1 | 83.1 |
| C-C | [CH2]OC + C[C]1OCCO1 | 81.8 |